# Enthalpies of homolysis (computed, isolated molecules, 298.15 K, ±0.6 kcal/mol)

## CC(C)c1cccc(OCS(C)(=O)=O)c1

bond	radicals formed	enthalpy of homolysis (kcal/mol)
C-H	CC(C)c1cc[c]c(OCS(C)(=O)=O)c1 + hydrogen atom, [H]	114.4
C-H	CC(C)c1[c]ccc(OCS(C)(=O)=O)c1 + hydrogen atom, [H]	113.5
C-H	CC(C)c1c[c]cc(OCS(C)(=O)=O)c1 + hydrogen atom, [H]	112.7
C-H	CC(C)c1[c]c(OCS(C)(=O)=O)ccc1 + hydrogen atom, [H]	112.2
C-H	[CH2]S(=O)(=O)COc1cccc(C(C)C)c1 + hydrogen atom, [H]	104.8
C-O	CC(C)c1c[c]ccc1 + CS(=O)(=O)C[O]	102.6
C-H	[CH2]C(C)c1cccc(OCS(C)(=O)=O)c1 + hydrogen atom, [H]	101.9
C-C	isopropyl radical, C[CH]C + CS(=O)(=O)COc1c[c]ccc1	101.6
C-H	CC(C)c1cccc(O[CH]S(C)(=O)=O)c1 + hydrogen atom, [H]	96.6
C-H	C[C](C)c1cccc(OCS(C)(=O)=O)c1 + hydrogen atom, [H]	86.8
C-C	methyl radical, [CH3] + C[CH]c1cccc(OCS(C)(=O)=O)c1	77.1
C-S	CC(C)c1cccc(OC[S](=O)=O)c1 + methyl radical, [CH3]	71.9
C-S	[CH2]Oc1cccc(C(C)C)c1 + C[S](=O)=O	66.5
C-O	CC(C)c1cccc([O])c1 + [CH2]S(C)(=O)=O	66.0

## O=[N+]([O-])c1ccc2nc(Cl)[nH]c2c1

bond	radicals formed	enthalpy of homolysis (kcal/mol)
C-H	O=[N+]([O-])c1[c]c2[nH]c(Cl)nc2cc1 + hydrogen atom, [H]	116.5
C-H	O=[N+]([O-])c1[c]cc2nc(Cl)[nH]c2c1 + hydrogen atom, [H]	115.8
C-H	O=[N+]([O-])c1c[c]c2nc(Cl)[nH]c2c1 + hydrogen atom, [H]	115.7
N-H	O=[N+]([O-])c1ccc2c(c1)[N]C(Cl)=N2 + hydrogen atom, [H]	101.0
C-Cl	O=[N+]([O-])c1ccc2n[c][nH]c2c1 + chlorine atom, [Cl]	98.7
C-N	O=[N+][O-] + Clc1nc2cc[c]cc2[nH]1	74.2

## CC(=O)NC1CCC(=O)C(C(N)=O)C1

bond	radicals formed	enthalpy of homolysis (kcal/mol)
N-H	CC(=O)NC1CCC(=O)C(C([NH])=O)C1 + hydrogen atom, [H]	113.7
N-H	CC(=O)[N]C1CCC(=O)C(C(N)=O)C1 + hydrogen atom, [H]	107.6
C-N	CC(=O)NC1CCC(=O)C([C]=O)C1 + amino radical, [NH2]	101.4
C-H	CC(=O)NC1[CH]C(C(N)=O)C(=O)CC1 + hydrogen atom, [H]	99.1
C-H	[CH2]C(=O)NC1CCC(=O)C(C(N)=O)C1 + hydrogen atom, [H]	98.5
C-N	acetyl radical, C[C]=O + [NH]C1CCC(=O)C(C(N)=O)C1	97.1
C-H	CC(=O)NC1[CH]CC(=O)C(C(N)=O)C1 + hydrogen atom, [H]	96.8
C-N	CC([NH])=O + NC(=O)C1C[CH]CCC1=O	96.2
C-H	CC(=O)N[C]1CCC(=O)C(C(N)=O)C1 + hydrogen atom, [H]	94.1
C-H	CC(=O)NC1C[CH]C(=O)C(C(N)=O)C1 + hydrogen atom, [H]	91.1
C-C	methyl radical, [CH3] + NC(=O)C1CC(N[C]=O)CCC1=O	87.2
C-H	CC(=O)NC1CCC(=O)[C](C(N)=O)C1 + hydrogen atom, [H]	86.2
C-C	CC(=O)NC1C[CH]C(=O)CC1 + N[C]=O	79.4

## C#CCC(=O)c1cccc(SC)c1

bond	radicals formed	enthalpy of homolysis (kcal/mol)
C-H	[C]#CCC(=O)c1cccc(SC)c1 + hydrogen atom, [H]	133.7
C-C	[C]#C + [CH2]C(=O)c1cccc(SC)c1	117.7
C-H	C#CCC(=O)c1cc[c]c(SC)c1 + hydrogen atom, [H]	113.4
C-H	C#CCC(=O)c1c[c]cc(SC)c1 + hydrogen atom, [H]	112.9
C-H	C#CCC(=O)c1[c]ccc(SC)c1 + hydrogen atom, [H]	112.9
C-H	C#CCC(=O)c1[c]c(SC)ccc1 + hydrogen atom, [H]	111.4
C-C	C#CC[C]=O + CSc1c[c]ccc1	99.0
C-H	C#CCC(=O)c1cccc(S[CH2])c1 + hydrogen atom, [H]	94.6
C-S	C#CCC(=O)c1c[c]ccc1 + C[S]	86.9
C-H	C#C[CH]C(=O)c1cccc(SC)c1 + hydrogen atom, [H]	85.6
C-C	C#C[CH2] + CSc1cccc([C]=O)c1	71.6
C-S	C#CCC(=O)c1cccc([S])c1 + methyl radical, [CH3]	68.3

## CC(C)(C)c1ccc(C=O)nc1

bond	radicals formed	enthalpy of homolysis (kcal/mol)
C-H	CC(C)(C)c1c[c]c(C=O)nc1 + hydrogen atom, [H]	114.6
C-H	CC(C)(C)c1[c]cc(C=O)nc1 + hydrogen atom, [H]	111.1
C-H	CC(C)(C)c1[c]nc(C=O)cc1 + hydrogen atom, [H]	106.1
C-H	[CH2]C(C)(C)c1ccc(C=O)nc1 + hydrogen atom, [H]	102.4
C-C	tert-butyl radical, C[C](C)C + O=Cc1cc[c]cn1	99.9
C-C	CC(C)(C)c1cc[c]nc1 + formyl radical, [CH]=O	94.5
C-H	CC(C)(C)c1ccc([C]=O)nc1 + hydrogen atom, [H]	93.2
C-C	methyl radical, [CH3] + C[C](C)c1ccc(C=O)nc1	74.6

## C=CCC1CCC1Cc1ccccc1

bond	radicals formed	enthalpy of homolysis (kcal/mol)
C-H	C=CCC1CCC1Cc1cc[c]cc1 + hydrogen atom, [H]	112.9
C-H	C=CCC1CCC1Cc1[c]cccc1 + hydrogen atom, [H]	112.5
C-H	C=CCC1CCC1Cc1c[c]ccc1 + hydrogen atom, [H]	112.4
C-H	[CH]=CCC1CCC1Cc1ccccc1 + hydrogen atom, [H]	111.1
C-H	C=[C]CC1CCC1Cc1ccccc1 + hydrogen atom, [H]	107.2
C-C	[CH2]C1CCC1CC=C + phenyl radical, [c]1ccccc1	102.7
C-H	C=CCC1[CH]CC1Cc1ccccc1 + hydrogen atom, [H]	100.5
C-H	C=CCC1C[CH]C1Cc1ccccc1 + hydrogen atom, [H]	100.4
C-C	vinyl radical, [CH]=C + [CH2]C1CCC1Cc1ccccc1	100.0
C-H	C=CC[C]1CCC1Cc1ccccc1 + hydrogen atom, [H]	99.2
C-H	C=CCC1CC[C]1Cc1ccccc1 + hydrogen atom, [H]	99.2
C-H	C=CCC1CCC1[CH]c1ccccc1 + hydrogen atom, [H]	87.9
C-H	C=C[CH]C1CCC1Cc1ccccc1 + hydrogen atom, [H]	84.3
C-C	C=CCC1[CH]CC1 + benzyl radical, [CH2]c1ccccc1	80.0
C-C	allyl radical, [CH2]C=C + [CH]1CCC1Cc1ccccc1	77.3

## CCC1CCC(SC)C(CC)C1

bond	radicals formed	enthalpy of homolysis (kcal/mol)
C-H	[CH2]CC1CCC(SC)C(CC)C1 + hydrogen atom, [H]	101.2
C-H	[CH2]CC1CC(CC)CCC1SC + hydrogen atom, [H]	101.2
C-H	CCC1[CH]CC(SC)C(CC)C1 + hydrogen atom, [H]	99.3
C-H	CCC1[CH]C(CC)C(SC)CC1 + hydrogen atom, [H]	98.9
C-H	C[CH]C1CCC(SC)C(CC)C1 + hydrogen atom, [H]	98.7
C-H	C[CH]C1CC(CC)CCC1SC + hydrogen atom, [H]	98.3
C-H	CCC1C[CH]C(SC)C(CC)C1 + hydrogen atom, [H]	98.2
C-H	CC[C]1CCC(SC)C(CC)C1 + hydrogen atom, [H]	98.0
C-H	CC[C]1CC(CC)CCC1SC + hydrogen atom, [H]	95.6
C-H	[CH2]SC1CCC(CC)CC1CC + hydrogen atom, [H]	93.4
C-H	CCC1CC[C](SC)C(CC)C1 + hydrogen atom, [H]	93.1
C-C	methyl radical, [CH3] + [CH2]C1CCC(SC)C(CC)C1	89.3
C-C	[CH2]C1CC(CC)CCC1SC + methyl radical, [CH3]	89.1
C-C	ethyl radical, [CH2]C + CCC1C[CH]CCC1SC	88.2
C-C	CCC1C[CH]C(SC)CC1 + ethyl radical, [CH2]C	87.6
C-S	CCC1CCC([S])C(CC)C1 + methyl radical, [CH3]	72.9
C-S	CCC1[CH]CCC(CC)C1 + C[S]	72.1

## CC(=N)OCCF

bond	radicals formed	enthalpy of homolysis (kcal/mol)
C-F	[CH2]COC(C)=N + fluorine atom, [F]	112.6
C-H	CC(=N)OC[CH]F + hydrogen atom, [H]	99.4
C-O	C[C]=N + [O]CCF	98.7
N-H	CC(=[N])OCCF + hydrogen atom, [H]	98.5
C-H	CC(=N)O[CH]CF + hydrogen atom, [H]	97.3
C-H	[CH2]C(=N)OCCF + hydrogen atom, [H]	96.4
C-C	methyl radical, [CH3] + N=[C]OCCF	95.9
C-C	[CH2]OC(C)=N + [CH2]F	90.7
C-O	CC(=N)[O] + [CH2]CF	80.0